**Bonds broken and formed, calculated (gas phase, 298.15 K, bond dissociation enthalpies in kcal/mol, from a machine-learned potential, ±0.6 kcal/mol)**

COc1ccncc1O + methane (C) -> ethane (CC) + Oc1ccncc1O
Broken: C-O in COc1ccncc1O 62.5, C-H in methane (C) 104.7
Formed: C-C in ethane (CC) 90.0, O-H in Oc1ccncc1O 85.1
ΔH = 167.2 - 175.1 = -7.9 kcal/mol

Cc1cccc(C(=O)O)c1Cc1ccccc1 + hydrogen sulfide (S) -> SCc1ccccc1 + Cc1cccc(C(=O)O)c1
Broken: C-C in Cc1cccc(C(=O)O)c1Cc1ccccc1 89.1, S-H in hydrogen sulfide (S) 90.9
Formed: C-S in SCc1ccccc1 62.3, C-H in Cc1cccc(C(=O)O)c1 113.7
ΔH = 180.0 - 176.0 = 4.0 kcal/mol